# Interaction energies (calculated, gas phase, molecules kept rigid in the shapes that they have in contact, zero with the same shapes far apart, from a machine-learned potential, ±0.4 kJ/mol)

## CO[SiH2][S@@](C)=O and ethanol, CCO, O···H

{"distance_angstrom": 1.39, "interaction_energy_kj_per_mol": -19}
{"distance_angstrom": 1.59, "interaction_energy_kj_per_mol": -43}
{"distance_angstrom": 1.79, "interaction_energy_kj_per_mol": -48}
{"distance_angstrom": 1.99, "interaction_energy_kj_per_mol": -45}
{"distance_angstrom": 2.19, "interaction_energy_kj_per_mol": -40}
{"distance_angstrom": 2.49, "interaction_energy_kj_per_mol": -31}
{"distance_angstrom": 2.79, "interaction_energy_kj_per_mol": -23}
{"distance_angstrom": 3.29, "interaction_energy_kj_per_mol": -14}
{"distance_angstrom": 3.79, "interaction_energy_kj_per_mol": -9}
{"distance_angstrom": 4.79, "interaction_energy_kj_per_mol": -4}
{"distance_angstrom": 5.79, "interaction_energy_kj_per_mol": -2}
{"distance_angstrom": 7.79, "interaction_energy_kj_per_mol": -1}

## CC(C)CS and water, O, S···H

{"distance_angstrom": 2.06, "interaction_energy_kj_per_mol": -7}
{"distance_angstrom": 2.26, "interaction_energy_kj_per_mol": -17}
{"distance_angstrom": 2.46, "interaction_energy_kj_per_mol": -19}
{"distance_angstrom": 2.66, "interaction_energy_kj_per_mol": -18}
{"distance_angstrom": 2.86, "interaction_energy_kj_per_mol": -15}
{"distance_angstrom": 3.16, "interaction_energy_kj_per_mol": -12}
{"distance_angstrom": 3.46, "interaction_energy_kj_per_mol": -9}
{"distance_angstrom": 3.96, "interaction_energy_kj_per_mol": -5}
{"distance_angstrom": 4.46, "interaction_energy_kj_per_mol": -3}
{"distance_angstrom": 5.46, "interaction_energy_kj_per_mol": -1}
{"distance_angstrom": 6.46, "interaction_energy_kj_per_mol": -1}
{"distance_angstrom": 8.46, "interaction_energy_kj_per_mol": 0}

## Br[C@@H]1C=CCC1 and aniline, Nc1ccccc1, Br···C

{"distance_angstrom": 3.34, "interaction_energy_kj_per_mol": -14}
{"distance_angstrom": 3.54, "interaction_energy_kj_per_mol": -23}
{"distance_angstrom": 3.74, "interaction_energy_kj_per_mol": -25}
{"distance_angstrom": 3.94, "interaction_energy_kj_per_mol": -24}
{"distance_angstrom": 4.14, "interaction_energy_kj_per_mol": -21}
{"distance_angstrom": 4.44, "interaction_energy_kj_per_mol": -17}
{"distance_angstrom": 4.74, "interaction_energy_kj_per_mol": -13}
{"distance_angstrom": 5.24, "interaction_energy_kj_per_mol": -8}
{"distance_angstrom": 5.74, "interaction_energy_kj_per_mol": -5}
{"distance_angstrom": 6.74, "interaction_energy_kj_per_mol": -2}
{"distance_angstrom": 7.74, "interaction_energy_kj_per_mol": -1}
{"distance_angstrom": 9.74, "interaction_energy_kj_per_mol": 0}